**Computed bond dissociation enthalpy by substituent (isolated molecules, 298.15 K, ±1.8 kJ/mol)**

substituent: molecule; product; bond dissociation enthalpy (kJ/mol)
- ethynyl: C#Cc1nccs1; C#Cc1n[c]cs1 + [H]; 479
- tert-butyl: CC(C)(C)c1nccs1; CC(C)(C)c1n[c]cs1 + [H]; 476
- vinyl: C=Cc1nccs1; C=Cc1n[c]cs1 + [H]; 479
- acetamido: CC(=O)Nc1nccs1; CC(=O)Nc1n[c]cs1 + [H]; 479
- amino: Nc1nccs1; Nc1n[c]cs1 + [H]; 478
- cyclopropyl: c1csc(C2CC2)n1; [c]1csc(C2CC2)n1 + [H]; 478
- methylsulfonyl: CS(=O)(=O)c1nccs1; CS(=O)(=O)c1n[c]cs1 + [H]; 478
- acetoxy: CC(=O)Oc1nccs1; CC(=O)Oc1n[c]cs1 + [H]; 480
- bromo: Brc1nccs1; Brc1n[c]cs1 + [H]; 480
- nitro: O=[N+]([O-])c1nccs1; O=[N+]([O-])c1n[c]cs1 + [H]; 483
- H: c1cscn1; [c]1cscn1 + [H]; 479
- methyl: Cc1nccs1; Cc1n[c]cs1 + [H]; 479
- ethyl: CCc1nccs1; CCc1n[c]cs1 + [H]; 478
- benzyl: c1ccc(Cc2nccs2)cc1; [c]1csc(Cc2ccccc2)n1 + [H]; 477
- methoxy: COc1nccs1; COc1n[c]cs1 + [H]; 478
- mercapto: Sc1nccs1; Sc1n[c]cs1 + [H]; 480
- methoxycarbonyl: COC(=O)c1nccs1; COC(=O)c1n[c]cs1 + [H]; 480
- chloro: Clc1nccs1; Clc1n[c]cs1 + [H]; 481
- acetyl: CC(=O)c1nccs1; CC(=O)c1n[c]cs1 + [H]; 480
- aminomethyl: NCc1nccs1; NCc1n[c]cs1 + [H]; 478
- cyano: N#Cc1nccs1; N#Cc1n[c]cs1 + [H]; 483
- hydroxy: Oc1nccs1; Oc1n[c]cs1 + [H]; 480
- dimethylamino: CN(C)c1nccs1; CN(C)c1n[c]cs1 + [H]; 476
- carboxy: O=C(O)c1nccs1; O=C(O)c1n[c]cs1 + [H]; 483
- carbamoyl: NC(=O)c1nccs1; NC(=O)c1n[c]cs1 + [H]; 481
- phenyl: c1ccc(-c2nccs2)cc1; [c]1csc(-c2ccccc2)n1 + [H]; 478
- hydroxymethyl: OCc1nccs1; OCc1n[c]cs1 + [H]; 481
- trifluoromethyl: FC(F)(F)c1nccs1; FC(F)(F)c1n[c]cs1 + [H]; 480
- formyl: O=Cc1nccs1; O=Cc1n[c]cs1 + [H]; 481
- methylthio: CSc1nccs1; CSc1n[c]cs1 + [H]; 478
- isopropyl: CC(C)c1nccs1; CC(C)c1n[c]cs1 + [H]; 477
- fluoro: Fc1nccs1; Fc1n[c]cs1 + [H]; 481